## Computed enthalpies of homolysis of NC(Cc1ccc(Cl)cc1)C1CO1 (gas phase, 298.15 K, machine-learned potential, ±0.02 eV)

| bond | radicals formed | enthalpy of homolysis (eV) |
| --- | --- | --- |
| C-C | N[CH]C1CO1 + [CH2]c1ccc(Cl)cc1 | 2.977 |
| C-N | amino radical ([NH2]) + Clc1ccc(C[CH]C2CO2)cc1 | 3.731 |
| C-H | N[C](Cc1ccc(Cl)cc1)C1CO1 + hydrogen atom ([H]) | 3.859 |
| C-H | NC([CH]c1ccc(Cl)cc1)C1CO1 + hydrogen atom ([H]) | 3.910 |
| C-C | N[CH]Cc1ccc(Cl)cc1 + [CH]1CO1 | 3.915 |
| C-Cl | NC(Cc1cc[c]cc1)C1CO1 + chlorine atom ([Cl]) | 4.211 |
| N-H | [NH]C(Cc1ccc(Cl)cc1)C1CO1 + hydrogen atom ([H]) | 4.413 |
| C-H | NC(Cc1ccc(Cl)cc1)[C]1CO1 + hydrogen atom ([H]) | 4.460 |
| C-H | NC(Cc1ccc(Cl)cc1)C1[CH]O1 + hydrogen atom ([H]) | 4.505 |
| C-C | [CH2]C(N)C1CO1 + Clc1cc[c]cc1 | 4.562 |
| C-H | NC(Cc1[c]cc(Cl)cc1)C1CO1 + hydrogen atom ([H]) | 4.896 |
| C-H | NC(Cc1c[c]c(Cl)cc1)C1CO1 + hydrogen atom ([H]) | 4.958 |